Computed bond dissociation enthalpies of C=Cc1cccc(C(=O)C[N+](=O)[O-])c1 (isolated molecules, 298.15 K, machine-learned potential, ±0.03 eV)

bond: radicals formed, bond dissociation enthalpy (eV)
- C-C: [CH]=C + O=C(C[N+](=O)[O-])c1c[c]ccc1, 5.057
- C-H: C=Cc1c[c]cc(C(=O)C[N+](=O)[O-])c1 + [H], 4.904
- C-H: C=Cc1[c]ccc(C(=O)C[N+](=O)[O-])c1 + [H], 4.892
- C-H: C=Cc1cc[c]c(C(=O)C[N+](=O)[O-])c1 + [H], 4.868
- C-H: C=Cc1[c]c(C(=O)C[N+](=O)[O-])ccc1 + [H], 4.829
- C-H: [CH]=Cc1cccc(C(=O)C[N+](=O)[O-])c1 + [H], 4.828
- C-H: C=[C]c1cccc(C(=O)C[N+](=O)[O-])c1 + [H], 4.503
- C-C: C=Cc1c[c]ccc1 + O=[C]C[N+](=O)[O-], 4.317
- C-H: C=Cc1cccc(C(=O)[CH][N+](=O)[O-])c1 + [H], 4.217
- C-C: C=Cc1cccc([C]=O)c1 + [CH2][N+](=O)[O-], 3.477
- C-N: [CH2]C(=O)c1cccc(C=C)c1 + O=[N+][O-], 2.225